# Cactus cut from copper, Cu38, computed

Root-mean-square spreads of the atoms along three axes (Å): as cut 4.1 × 2.9 × 0.9, relaxed 2.4 × 2.2 × 1.6

Energy released: 15.1 eV, error not measured

As cut (Å):
Cu (-5.40, -1.78, 7.21); Cu (-5.39, -1.84, 10.72); Cu (-5.40, -0.00, 5.39); Cu (-5.40, 0.02, 8.96); Cu (-3.58, -1.82, 5.42); Cu (-3.60, -1.79, 8.96); Cu (-3.58, -0.01, 7.16); Cu (-3.57, 0.02, 10.75); Cu (-1.79, -1.74, -0.02); Cu (-1.84, -1.77, 3.57); Cu (-1.77, -1.75, 7.17); Cu (-1.80, -1.83, 10.79); Cu (-1.80, 0.00, -1.79); Cu (-1.81, -0.02, 1.80); Cu (-1.79, 0.02, 5.39); Cu (-1.81, -0.02, 8.99); Cu (-1.77, -0.01, 12.60); Cu (0.00, -1.78, -1.80); Cu (0.02, -1.81, 1.79); Cu (-0.01, -1.79, 5.40); Cu (-0.02, -1.82, 8.98); Cu (-0.00, -1.75, 12.59); Cu (0.01, 0.01, 0.03); Cu (0.01, 0.02, 3.56); Cu (0.01, -0.01, 7.18); Cu (-0.01, -0.00, 10.78); Cu (0.03, -0.00, 14.34); Cu (1.81, -1.81, 3.57); Cu (1.80, 0.02, 1.81); Cu (1.78, 0.01, 5.38); Cu (1.81, 0.02, 8.99); Cu (1.80, -0.03, 12.56); Cu (3.61, -1.82, 5.34); Cu (3.60, -1.78, 8.97); Cu (3.58, -0.00, 3.60); Cu (3.59, 0.03, 7.21); Cu (5.39, -0.00, 5.43); Cu (5.42, 0.03, 8.96)

Relaxed (Å):
Cu (-5.10, -2.60, 5.19); Cu (-4.11, -1.66, 9.11); Cu (-3.49, -0.82, 5.11); Cu (-5.09, -0.84, 6.95); Cu (-2.69, -3.10, 4.68); Cu (-3.47, -2.71, 6.97); Cu (-3.95, 1.31, 6.06); Cu (-2.84, -0.28, 7.63); Cu (-1.40, -0.93, 3.78); Cu (-0.29, -3.08, 4.46); Cu (-1.16, -3.83, 6.73); Cu (-1.97, -2.84, 8.88); Cu (-2.75, 1.12, 3.71); Cu (-1.61, 0.81, 5.80); Cu (-1.35, -1.61, 6.09); Cu (-0.95, 1.23, 8.10); Cu (-2.02, -0.45, 9.88); Cu (-1.09, 0.41, 1.89); Cu (0.00, -2.06, 2.23); Cu (1.01, -2.39, 6.45); Cu (0.58, -3.42, 8.58); Cu (-0.23, -2.04, 10.47); Cu (-0.29, 1.60, 3.93); Cu (0.57, -0.28, 5.36); Cu (0.56, 2.04, 6.23); Cu (-0.40, -1.19, 8.23); Cu (0.40, 0.39, 9.96); Cu (1.82, -1.99, 4.06); Cu (1.08, -0.04, 2.88); Cu (2.25, 1.23, 4.64); Cu (1.16, 2.44, 8.58); Cu (1.93, -1.51, 9.35); Cu (2.99, -2.83, 7.64); Cu (1.43, 0.19, 7.65); Cu (2.92, -0.85, 5.91); Cu (3.09, 1.65, 7.01); Cu (3.85, -0.57, 8.07); Cu (2.77, 0.94, 9.54)

# Car cut from silicon carbide, C16H44Si16, heated, 1.5 ps at each temperature

temperature (K),bonds left from before heating,pieces,outcome
300,100%,1,holds its shape
700,100%,1,holds its shape
1100,100%,1,bends but holds
1600,100%,1,holds its shape
2200,100%,1,bends but holds

# Chain link cut from diamond, C17H24, heated, 1.5 ps at each temperature

temperature (K)  bonds left from before heating  pieces  outcome
300              100%                            1       bends but holds
700              100%                            1       holds its shape
1100             100%                            1       bends but holds
1600             100%                            1       bends but holds
2200             100%                            1       bends but holds

# Dog cut from magnesium oxide, Mg29O29, heated, 1.5 ps at each temperature

{"temperature (K)": "300", "bonds left from before heating": "100%", "pieces": "1", "outcome": "bends but holds"}
{"temperature (K)": "700", "bonds left from before heating": "100%", "pieces": "1", "outcome": "bends but holds"}
{"temperature (K)": "1100", "bonds left from before heating": "99%", "pieces": "1", "outcome": "bends but holds"}
{"temperature (K)": "1600", "bonds left from before heating": "88%", "pieces": "1", "outcome": "bends but holds"}
{"temperature (K)": "2200", "bonds left from before heating": "79%", "pieces": "1", "outcome": "rearranges"}

Relaxed (Å):
Mg -8.22 -0.92 3.91
Mg -7.81 1.68 2.48
O -8.84 0.74 3.71
O -9.87 0.87 -2.17
Mg -8.88 1.48 -0.73
O -7.90 2.24 0.68
Mg -8.93 -3.58 -1.31
O -8.06 -3.43 0.27
Mg -6.92 -3.08 1.68
O -6.95 -2.11 3.29
O -8.18 -2.31 -2.36
Mg -7.05 -1.82 -0.71
O -5.66 -1.95 0.70
Mg -5.54 -0.96 2.57
Mg -8.64 -0.46 -2.47
O -7.40 0.03 -0.99
Mg -6.33 1.12 0.23
O -6.01 0.92 2.30
Mg -3.96 -1.01 0.37
O -3.65 -0.67 2.37
O -4.42 0.94 -0.01
Mg -4.12 1.26 1.98
O -2.10 -0.73 -0.04
Mg -1.82 -0.27 1.96
Mg -2.54 1.27 -0.30
O -2.27 1.73 1.70
Mg -0.25 -0.29 -0.32
O 0.06 0.04 1.69
O -0.71 1.69 -0.72
Mg -0.41 2.02 1.30
O 1.61 0.01 -0.71
Mg 1.88 0.47 1.28
Mg 1.16 2.00 -0.98
O 1.44 2.45 1.00
O 6.47 0.16 -5.76
Mg 5.69 0.32 -4.00
O 4.92 0.40 -2.22
Mg 6.11 2.00 -6.02
O 5.21 2.31 -4.38
Mg 3.46 0.42 -1.00
O 3.78 0.82 0.94
Mg 9.61 2.83 -6.15
O 7.85 2.69 -5.42
Mg 4.52 2.46 -2.58
O 3.03 2.45 -1.38
Mg 3.28 2.74 0.59
Mg 8.19 0.63 -5.03
O 7.54 0.82 -3.23
Mg 6.71 0.91 -1.50
O 6.73 1.29 0.38
Mg 5.56 0.39 1.60
O 5.84 -0.65 3.06
Mg 7.07 2.75 -3.60
O 6.30 3.04 -1.85
Mg 6.37 3.09 0.02
O 4.87 3.88 1.00
Mg 6.41 -1.53 4.49
O 6.98 -2.48 6.00

# Spider cut from silver chloride, Ag17Cl17

Root-mean-square spreads of the atoms along three axes (Å): as cut 4.3 × 3.5 × 1.5, relaxed 2.7 × 2.6 × 1.9

Energy released: 18.1 eV, ±2%

As cut (Å):
Ag (-8.10, -2.71, 0.01); Cl (-8.14, -2.68, 2.69); Cl (-5.42, -2.71, -0.01); Ag (-5.36, -2.73, 2.72); Ag (-2.71, -8.12, 0.05); Cl (-2.72, -5.40, -0.01); Ag (-2.67, -2.71, 0.00); Cl (-2.70, -2.69, 2.69); Cl (-2.71, 0.01, 0.01); Ag (-2.71, 0.01, 2.67); Ag (-2.70, 2.69, -0.01); Cl (-2.72, 5.42, -0.01); Ag (-2.68, 5.39, 2.70); Ag (-2.71, 8.06, -0.00); Cl (-2.69, 8.11, 2.71); Cl (-0.04, -2.72, 0.00); Ag (0.01, -2.70, 2.68); Cl (0.03, -0.00, -2.71); Ag (0.04, -0.03, -0.01); Cl (-0.01, -0.05, 2.66); Cl (-0.01, 2.67, 0.00); Ag (0.01, 2.70, 2.73); Ag (2.67, -8.08, 0.01); Cl (2.69, -8.09, 2.69); Cl (2.71, -5.38, -0.01); Ag (2.68, -2.70, -0.01); Cl (2.73, -2.72, 2.72); Cl (2.69, 0.04, -0.02); Ag (2.73, -0.00, 2.71); Ag (2.73, 2.70, 0.01); Cl (5.38, -2.73, 0.00); Ag (5.41, -2.72, 2.69); Ag (8.07, -2.72, 0.00); Cl (8.08, -2.67, 2.70)

Relaxed (Å):
Ag (-3.32, 0.09, -1.80); Cl (-4.99, -0.89, 0.41); Cl (-2.90, -2.07, -2.76); Ag (-3.71, -1.92, 2.17); Ag (-2.17, -5.31, 2.17); Cl (-4.19, -4.54, 1.19); Ag (-3.54, -3.20, -0.72); Cl (-2.26, -2.31, 4.05); Cl (-0.68, -0.10, 0.96); Ag (-1.19, -0.04, 3.83); Ag (-0.74, 2.25, -0.90); Cl (-3.33, 2.35, -0.96); Ag (-1.49, 3.00, 2.24); Ag (-3.48, 0.98, 1.26); Cl (-3.06, 1.84, 3.59); Cl (-0.52, -3.73, -0.22); Ag (-0.62, -2.67, 2.12); Cl (0.03, 0.66, -2.74); Ag (-0.65, -1.42, -1.43); Cl (0.91, 1.33, 4.12); Cl (0.07, 3.97, 0.75); Ag (1.29, 1.71, 1.61); Ag (1.44, -5.37, 2.01); Cl (-0.35, -6.29, 3.27); Cl (3.37, -4.91, 0.63); Ag (1.83, -2.96, -0.37); Cl (1.64, -2.72, 3.29); Cl (3.43, 2.07, 0.33); Ag (2.61, -0.33, 3.57); Ag (1.94, 1.03, -1.30); Cl (3.35, -1.31, -1.28); Ag (4.03, -3.04, 2.03); Ag (4.11, -0.34, 0.89); Cl (4.99, -1.03, 3.08)

# Tree cut from potassium bromide, K15Br15, heated, 1.5 ps at each temperature

| temperature (K) | bonds left from before heating | pieces | outcome |
| --- | --- | --- | --- |
| 300 | 97% | 1 | bends but holds |
| 700 | 93% | 1 | bends but holds |
| 1100 | 80% | 1 | rearranges |
| 1600 | 70% | 1 | loses its order |
| 2200 | 52% | 1 | loses its order |

Relaxed (Å):
K (-1.82, -4.20, 3.81); K (-4.37, 5.41, 4.56); Br (-1.71, -4.27, 6.93); Br (-4.78, -3.61, 3.59); K (-4.85, -3.54, 6.71); Br (-4.97, -3.40, 9.76); Br (-3.55, 0.28, 0.32); K (-4.15, -0.55, 3.24); Br (-4.15, -0.34, 6.64); K (-4.40, -0.37, 10.12); Br (-2.42, -1.32, 12.36); Br (-2.94, 2.91, 3.54); K (-2.63, 2.35, 6.70); Br (-2.59, 2.33, 9.80); Br (-2.00, 5.62, 6.53); K (-1.84, -3.56, 10.21); K (-0.96, 1.23, 1.44); Br (-0.74, -1.16, 3.65); K (-1.09, -1.22, 6.84); Br (0.63, -1.44, 9.39); K (-0.34, 0.76, 11.52); Br (1.88, 2.69, 2.63); K (-0.24, 4.27, 4.28); Br (0.73, 2.23, 6.53); K (-0.28, 4.29, 9.04); Br (1.93, 2.91, 10.68); K (2.08, -0.05, 4.30); Br (4.56, 0.50, 6.09); K (2.84, 0.65, 8.75); K (3.63, 3.23, 5.23)